Deprotonation enthalpies (computed, gas phase, 298.15 K, from a machine-learned potential, ±2 kJ/mol):

CC(=O)C1CN(Br)CCO1

ion formed: atom; deprotonation enthalpy (kJ/mol)
[CH2-]C(=O)C1CN(Br)CCO1: C; 1504

CC(=O)C1CN(C(C)(C)C)CCO1

[CH2-]C(=O)C1CN(C(C)(C)C)CCO1: C; 1526
CC(=O)[C-]1CN(C(C)(C)C)CCO1: C; 1536

CC(=O)C1CN(C(C)=O)CCO1

CC(=O)[C-]1CN(C(C)=O)CCO1: C; 1491
[CH2-]C(=O)C1CN(C(C)=O)CCO1: C; 1494
[CH2-]C(=O)N1CCOC(C(C)=O)C1: C; 1543

CC(=O)C1CN(C(F)(F)F)CCO1

[CH2-]C(=O)C1CN(C(F)(F)F)CCO1: C; 1501
CC(=O)[C-]1CN(C(F)(F)F)CCO1: C; 1503

CC(=O)C1CN(C(N)=O)CCO1

[CH2-]C(=O)C1CN(C(N)=O)CCO1: C; 1454
CC(=O)[C-]1CN(C(N)=O)CCO1: C; 1461
CC(=O)C1CN(C([NH-])=O)CCO1: N; 1479

CC(=O)C1CN(C=O)CCO1

[CH2-]C(=O)C1CN(C=O)CCO1: C; 1491
CC(=O)[C-]1CN(C=O)CCO1: C; 1493

CC(=O)C1CN(CO)CCO1

[CH2-]C(=O)C1CN(CO)CCO1: C; 1516
CC(=O)C1CN(C[O-])CCO1: O; 1520
CC(=O)[C-]1CN(CO)CCO1: C; 1523

CC(=O)C1CN(F)CCO1

CC(=O)[C-]1CN(F)CCO1: C; 1500
[CH2-]C(=O)C1CN(F)CCO1: C; 1503